Bonds broken and formed, computed (gas phase, 298.15 K, bond dissociation enthalpies in kcal/mol, machine-learned potential, ±0.5 kcal/mol)

[N-]=[N+]=Cc1ccc(F)cc1 + water (O) -> [N-]=[N+]=Cc1ccc(O)cc1 + hydrogen fluoride (F): ΔH -2.5 kcal/mol
  broken: C-F in [N-]=[N+]=Cc1ccc(F)cc1 126.4, O-H in water (O) 118.6
  formed: C-O in [N-]=[N+]=Cc1ccc(O)cc1 111.2, F-H in hydrogen fluoride (F) 136.3